# Calculated bond dissociation enthalpies (isolated molecules, 298.15 K, from a machine-learned potential, ±0.02 eV)

## C=CC(CO)COC

bond	radicals formed	bond dissociation enthalpy (eV)
C-C	vinyl radical, [CH]=C + COC[CH]CO	4.369
C-C	C=C[CH]COC + [CH2]O	3.214
C-O	[CH2]C(C=C)COC + hydroxyl radical, [OH]	4.166
C-C	C=C[CH]CO + [CH2]OC	3.220
C-O	[CH2]C(C=C)CO + methoxy radical, C[O]	3.754
C-O	C=CC(C[O])CO + methyl radical, [CH3]	3.668
C-H	[CH]=CC(CO)COC + hydrogen atom, [H]	4.825
C-H	C=[C]C(CO)COC + hydrogen atom, [H]	4.679
C-H	C=C[C](CO)COC + hydrogen atom, [H]	3.712
C-H	C=CC([CH]O)COC + hydrogen atom, [H]	4.061
O-H	C=CC(C[O])COC + hydrogen atom, [H]	4.585
C-H	C=CC([CH]OC)CO + hydrogen atom, [H]	4.154
C-H	[CH2]OCC(C=C)CO + hydrogen atom, [H]	4.207

## O=P(O)(O)OCC(O)Br

bond	radicals formed	bond dissociation enthalpy (eV)
O-P	O=[P](O)OCC(O)Br + hydroxyl radical, [OH]	5.444
O-P	O=[P](O)O + [O]CC(O)Br	5.030
C-O	[O]P(=O)(O)O + [CH2]C(O)Br	4.076
C-C	[CH2]OP(=O)(O)O + O[CH]Br	3.988
C-O	O=P(O)(O)OC[CH]Br + hydroxyl radical, [OH]	4.371
C-Br	O=P(O)(O)OC[CH]O + bromine atom, [Br]	2.864
O-H	[O]P(=O)(O)OCC(O)Br + hydrogen atom, [H]	5.129
C-H	O=P(O)(O)O[CH]C(O)Br + hydrogen atom, [H]	4.301
C-H	O=P(O)(O)OC[C](O)Br + hydrogen atom, [H]	4.133
O-H	[O]C(Br)COP(=O)(O)O + hydrogen atom, [H]	4.721